Enthalpies of homolysis (computed, gas phase, 298.15 K, machine-learned potential, ±0.5 kcal/mol):

CC(C(=O)O)P(C)C

bond: radicals formed | enthalpy of homolysis (kcal/mol)
C-C: methyl radical, [CH3] + CP(C)[CH]C(=O)O | 79.2
C-C: C[CH]P(C)C + O=[C]O | 88.7
C-O: CC([C]=O)P(C)C + hydroxyl radical, [OH] | 108.9
C-P: C[CH]C(=O)O + C[P]C | 65.9
C-P: C[P]C(C)C(=O)O + methyl radical, [CH3] | 75.0
C-H: [CH2]C(C(=O)O)P(C)C + hydrogen atom, [H] | 100.4
C-H: C[C](C(=O)O)P(C)C + hydrogen atom, [H] | 89.6
O-H: CC(C([O])=O)P(C)C + hydrogen atom, [H] | 108.8
C-H: [CH2]P(C)C(C)C(=O)O + hydrogen atom, [H] | 97.4

CCC=CCC(C)(C)C

C-C: methyl radical, [CH3] + [CH2]C=CCC(C)(C)C | 74.8
C-C: ethyl radical, [CH2]C + [CH]=CCC(C)(C)C | 100.4
C-C: [CH]=CCC + [CH2]C(C)(C)C | 101.7
C-C: [CH2]C=CCC + tert-butyl radical, C[C](C)C | 72.2
C-C: CCC=CC[C](C)C + methyl radical, [CH3] | 87.6
C-H: [CH2]CC=CCC(C)(C)C + hydrogen atom, [H] | 101.6
C-H: C[CH]C=CCC(C)(C)C + hydrogen atom, [H] | 84.7
C-H: CC[C]=CCC(C)(C)C + hydrogen atom, [H] | 108.3
C-H: CCC=[C]CC(C)(C)C + hydrogen atom, [H] | 107.6
C-H: CCC=C[CH]C(C)(C)C + hydrogen atom, [H] | 88.4
C-H: [CH2]C(C)(C)CC=CCC + hydrogen atom, [H] | 102.3